Conformers (calculated, isolated molecules, atoms numbered as in the SMILES, hydrogens last, from a machine-learned potential, ±0.4 kJ/mol)

C#Cc1ccc(SCc2cccc3[nH]nnc23)nc1

conformer: shape | ΔE (kJ/mol)
1: C5-C6-S7-C8 172°; C6-S7-C8-C9 -82°; S7-C8-C9-C10 103° | 0.0
2: C5-C6-S7-C8 175°; C6-S7-C8-C9 -69°; S7-C8-C9-C10 -37° | 3.9

C=C[C@@H]1C[C@@H](C#N)c2nsnc21

1: C1-C2-C3-C4 -117° | 0.0
2: C1-C2-C3-C4 118° | 0.0
3: C1-C2-C3-C4 -124° | 3.3

19
C=C[C@@H]1C[C@@H](C#N)c2nsnc21 conformer 1, 0.0 kJ/mol
C 0.29 1.62 2.65
C -0.40 1.00 1.69
C 0.22 0.28 0.54
C -0.14 0.90 -0.83
C -0.09 -0.24 -1.89
C 1.24 -0.37 -2.48
N 2.31 -0.44 -2.92
C -0.42 -1.43 -1.03
N -0.82 -2.66 -1.29
S -0.96 -3.38 0.18
N -0.51 -2.13 1.15
C -0.25 -1.13 0.34
H -0.20 2.14 3.45
H 1.37 1.63 2.64
H -1.49 1.00 1.72
H 1.31 0.28 0.67
H 0.50 1.74 -1.09
H -1.17 1.27 -0.79
H -0.81 -0.09 -2.69

19
C=C[C@@H]1C[C@@H](C#N)c2nsnc21 conformer 2, 0.0 kJ/mol
C 1.67 -1.98 -0.06
C 1.46 -1.02 0.84
C 0.97 0.37 0.55
C -0.40 0.64 1.23
C -1.49 0.21 0.21
C -2.75 0.93 0.39
N -3.73 1.51 0.56
C -0.79 0.47 -1.09
N -1.19 0.60 -2.34
S 0.19 0.84 -3.20
N 1.29 0.78 -1.99
C 0.61 0.57 -0.89
H 2.01 -2.96 0.24
H 1.53 -1.81 -1.12
H 1.63 -1.23 1.89
H 1.71 1.10 0.89
H -0.51 1.71 1.42
H -0.51 0.11 2.18
H -1.70 -0.86 0.30

19
C=C[C@@H]1C[C@@H](C#N)c2nsnc21 conformer 3, 3.3 kJ/mol
C -2.33 1.29 -1.57
C -1.51 0.87 -0.61
C -0.25 0.10 -0.87
C -0.21 -1.25 -0.10
C 0.49 -0.99 1.26
C 1.21 -2.16 1.76
N 1.76 -3.11 2.14
C 1.37 0.19 0.92
N 2.39 0.76 1.51
S 2.78 2.02 0.55
N 1.65 1.85 -0.62
C 0.94 0.79 -0.28
H -3.23 1.84 -1.34
H -2.12 1.10 -2.62
H -1.75 1.09 0.43
H -0.14 -0.06 -1.94
H 0.40 -1.96 -0.66
H -1.20 -1.68 0.03
H -0.24 -0.69 2.02

C#C[C@@H](N)C(=O)NCc1ccncc1

1: C2-C3-N4-H17 51°; C2-C3-C5-O6 -157°; C3-C5-N7-C8 179°; C5-N7-C8-C9 94°; N7-C8-C9-C10 -63° | 0.0
2: C2-C3-N4-H17 37°; C2-C3-C5-O6 42°; C3-C5-N7-C8 -179°; C5-N7-C8-C9 -94°; N7-C8-C9-C10 60°; hydrogen bond N7-H···N4 2.13 Å | 0.0
3: C2-C3-N4-H17 40°; C2-C3-C5-O6 42°; C3-C5-N7-C8 -174°; C5-N7-C8-C9 89°; N7-C8-C9-C10 -73° | 0.2
4: C2-C3-N4-H17 -38°; C2-C3-C5-O6 81°; C3-C5-N7-C8 180°; C5-N7-C8-C9 91°; N7-C8-C9-C10 108° | 0.5
5: C2-C3-N4-H17 53°; C2-C3-C5-O6 -162°; C3-C5-N7-C8 174°; C5-N7-C8-C9 -92°; N7-C8-C9-C10 69° | 1.0

O=C(Nc1ccccn1)[C@@H]1CCS[C@@H]2CSCCC[C@@H]2C1

1: O1-C2-N3-C4 4°; C2-N3-C4-C5 -6°; O1-C2-C10-C11 23° | 0.0
2: O1-C2-N3-C4 -3°; C2-N3-C4-C5 3°; O1-C2-C10-C11 99° | 14.8
3: O1-C2-N3-C4 169°; C2-N3-C4-C5 69°; O1-C2-C10-C11 20° | 16.4
4: O1-C2-N3-C4 -3°; C2-N3-C4-C5 3°; O1-C2-C10-C11 86° | 19.2
5: O1-C2-N3-C4 1°; C2-N3-C4-C5 -2°; O1-C2-C10-C11 -111° | 19.7